**Electron affinities of radicals (calculated, isolated molecules, 298.15 K, machine-learned potential, ±1.9 kJ/mol)**

radical: anion, electron affinity (kJ/mol)
- N#C[CH]CPc1ccc(C#N)cc1: N#C[CH-]CPc1ccc(C#N)cc1, 201.6
- N#C[CH]P: N#C[CH-]P, 202.8
- N#C[CH]PCCF: N#C[CH-]PCCF, 219.1
- N#C[CH]PCB(O)O: N#C[CH-]PCB(O)O, 234.8
- N#Cc1ccc(CPB([O])O)cc1: N#Cc1ccc(CPB([O-])O)cc1, 289.3
- N#C[CH]P[N+](=O)[O-]: N#C[CH-]P[N+](=O)[O-], 325.2
- N#CCPCB([O])O: N#CCPCB([O-])O, 344.6